Conformers, calculated (isolated molecules, atoms numbered as in the SMILES, hydrogens last, ±0.1 kcal/mol)

**CO[C@@H]1O[C@H](CCC[C@@H](C)OCc2cncc(B(O)O)n2)[C@@H]1F**

| conformer | shape | ΔE (kcal/mol) |
| --- | --- | --- |
| 1 | C1-O2-C3-O4 -72°; O4-C5-C6-C7 52°; C5-C6-C7-C8 57°; C6-C7-C8-C9 -178°; C7-C8-C9-C10 -66°; hydrogen bond O19-H···N21 2.25 Å | 0.00 |
| 2 | C1-O2-C3-O4 -72°; O4-C5-C6-C7 179°; C5-C6-C7-C8 -69°; C6-C7-C8-C9 179°; C7-C8-C9-C10 66°; hydrogen bond O19-H···N21 2.26 Å | 1.21 |
| 3 | C1-O2-C3-O4 -70°; O4-C5-C6-C7 174°; C5-C6-C7-C8 -53°; C6-C7-C8-C9 -48°; C7-C8-C9-C10 -177°; hydrogen bond O20-H···N21 2.22 Å | 2.08 |
| 4 | C1-O2-C3-O4 -170°; O4-C5-C6-C7 59°; C5-C6-C7-C8 53°; C6-C7-C8-C9 65°; C7-C8-C9-C10 168°; hydrogen bond O20-H···N21 2.20 Å | 7.59 |
| 5 | C1-O2-C3-O4 -170°; O4-C5-C6-C7 162°; C5-C6-C7-C8 66°; C6-C7-C8-C9 -86°; C7-C8-C9-C10 170° | 7.97 |

**CO[C@@H]1O[C@@H](CCCc2ccn[nH]2)[C@H](S(N)(=O)=O)O1**

| conformer | shape | ΔE (kcal/mol) |
| --- | --- | --- |
| 1 | C1-O2-C3-O4 -179°; O4-C5-C6-C7 -75°; C5-C6-C7-C8 -87°; C6-C7-C8-C9 65°; C7-C8-C9-C10 83°; hydrogen bond N13-H···O18 2.06 Å; hydrogen bond N16-H···N12 2.00 Å | 0.00 |
| 2 | C1-O2-C3-O4 177°; O4-C5-C6-C7 -72°; C5-C6-C7-C8 -60°; C6-C7-C8-C9 -50°; C7-C8-C9-C10 -72°; hydrogen bond N13-H···O17 2.11 Å; hydrogen bond N16-H···N12 2.09 Å | 1.61 |
| 3 | C1-O2-C3-O4 -175°; O4-C5-C6-C7 -62°; C5-C6-C7-C8 -62°; C6-C7-C8-C9 -55°; C7-C8-C9-C10 96°; hydrogen bond N16-H···O2 2.04 Å | 6.70 |
| 4 | C1-O2-C3-O4 177°; O4-C5-C6-C7 70°; C5-C6-C7-C8 94°; C6-C7-C8-C9 59°; C7-C8-C9-C10 78°; hydrogen bond N13-H···O17 2.06 Å | 6.80 |
| 5 | C1-O2-C3-O4 -70°; O4-C5-C6-C7 66°; C5-C6-C7-C8 -65°; C6-C7-C8-C9 -56°; C7-C8-C9-C10 -92°; hydrogen bond N13-H···O4 2.07 Å | 7.08 |

**CO[C@H]1O[C@@H](CCCc2ccn[nH]2)[C@@H](S(N)(=O)=O)O1**

| conformer | shape | ΔE (kcal/mol) |
| --- | --- | --- |
| 1 | C1-O2-C3-O4 177°; O4-C5-C6-C7 180°; C5-C6-C7-C8 -177°; C6-C7-C8-C9 58°; C7-C8-C9-C10 52°; hydrogen bond N16-H···O2 2.10 Å | 0.00 |
| 2 | C1-O2-C3-O4 -66°; O4-C5-C6-C7 -75°; C5-C6-C7-C8 66°; C6-C7-C8-C9 59°; C7-C8-C9-C10 92°; hydrogen bond N13-H···O4 2.12 Å | 0.95 |
| 3 | C1-O2-C3-O4 -58°; O4-C5-C6-C7 -64°; C5-C6-C7-C8 -178°; C6-C7-C8-C9 63°; C7-C8-C9-C10 -98° | 1.15 |
| 4 | C1-O2-C3-O4 171°; O4-C5-C6-C7 -63°; C5-C6-C7-C8 -178°; C6-C7-C8-C9 64°; C7-C8-C9-C10 81°; hydrogen bond N16-H···O2 2.14 Å | 1.38 |
| 5 | C1-O2-C3-O4 -58°; O4-C5-C6-C7 -71°; C5-C6-C7-C8 75°; C6-C7-C8-C9 177°; C7-C8-C9-C10 13° | 2.46 |